**Enthalpies of isomers, computed (gas phase, 298.15 K)**

C7H12FNO (±0.02 eV)

| isomer | relative enthalpy (eV) |
| --- | --- |
| CN(C)/C=C/[C@@H](C=O)CF | 1.285 |
| C=C(C)CC(=N)OCCF | 0.770 |
| C=C(C)CN(C)C(=O)CF | 0.526 |
| NC(=O)C[C@@H](F)C1CCC1 | 0.000 |

C4H4ClNO3 (±0.008 eV)

| isomer | relative enthalpy (eV) |
| --- | --- |
| O=C[C@@H](/C=C/Cl)[N+](=O)[O-] | 0.009 |
| O=C[C@@H](/C=C\Cl)[N+](=O)[O-] | 0.000 |

C6H8F4S (±0.009 eV)

| isomer | relative enthalpy (eV) |
| --- | --- |
| FC(F)[C@@H]1CS[C@@H](C(F)F)C1 | 0.010 |
| FC(F)[C@@H]1CS[C@H](C(F)F)C1 | 0.000 |

C8H11NO2 (±0.009 eV)

| isomer | relative enthalpy (eV) |
| --- | --- |
| C=C(C)CC(=O)/N=C\C(C)=O | 0.107 |
| C=C(C)CC(=O)/N=C/C(C)=O | 0.000 |

C10H11NO4 (±0.011 eV)

| isomer | relative enthalpy (eV) |
| --- | --- |
| CC(=O)N[C@@H]1C(=O)OC[C@H]1c1ccco1 | 0.033 |
| CC(=O)N[C@@H]1C(=O)OC[C@@H]1c1ccco1 | 0.000 |

C9H8N4O3S2 (±0.03 eV)

| isomer | relative enthalpy (eV) |
| --- | --- |
| O=S(=O)(Nc1nnno1)c1ccc2c(c1)CCS2 | 0.993 |
| CS(=O)(=O)c1ccccc1NC(=O)c1nnns1 | 0.000 |

C8H12OS (±0.009 eV)

| isomer | relative enthalpy (eV) |
| --- | --- |
| C=C[C@@H](S)O/C=C/C1CC1 | 0.007 |
| C=C[C@@H](S)O/C=C\C1CC1 | 0.000 |

C9H16O2 (±0.009 eV)

| isomer | relative enthalpy (eV) |
| --- | --- |
| CO[C@H]1CC[C@@H](C(C)=O)CC1 | 0.008 |
| CO[C@H]1CC[C@H](C(C)=O)CC1 | 0.000 |